# Computed bond lengths and angles of CN(C)[C@@H](F)O[C@]1(CN)COC[C@@H]1[N+](=O)[O-] (gas phase, atoms numbered as in the SMILES, hydrogens last)

bond	length (Å)
C1-N2	1.457
N2-C3	1.460
N2-C4	1.409
C4-F5	1.382
C4-O6	1.394
O6-C7	1.417
C7-C8	1.526
C8-N9	1.452
C7-C10	1.531
C10-O11	1.414
O11-C12	1.427
C12-C13	1.527
C13-N14	1.499
N14=O15	1.224
N14-O16	1.217
C13-C7	1.540

angle	value (degrees)
C1-N2-C3	111.6
C1-N2-C4	111.2
C3-N2-C4	113.3
N2-C4-F5	109.1
N2-C4-O6	111.5
F5-C4-O6	107.6
C4-O6-C7	117.9
O6-C7-C8	111.9
O6-C7-C10	114.9
O6-C7-C13	107.4
C8-C7-C10	111.0
C8-C7-C13	109.6
C10-C7-C13	101.4
C7-C8-N9	110.3